Calculated geometry (gas phase, Å, at the energy minimum)

**CC(C)(C)c1ccccc1Oc1ccccc1, C16H18O**

35
C16H18O
C 0.10 -2.15 -1.80
C 0.91 1.11 1.38
H -0.41 1.86 -1.73
C 1.27 2.67 3.17
H 1.37 -3.86 -1.98
H 0.39 -0.89 1.95
H -0.57 0.98 -3.25
C 0.92 -0.35 -0.49
C 0.64 0.10 2.29
C 2.27 -2.32 -0.78
C -2.12 0.24 -0.24
C 0.70 0.39 3.65
H 1.42 3.16 1.07
H 0.49 -0.39 4.37
H -1.53 0.88 0.41
C -0.11 -0.87 -1.27
C 1.26 -2.87 -1.56
C -2.37 -0.89 -2.42
H -3.26 -0.29 -2.58
H -2.36 -0.67 0.30
H -2.67 -1.82 -1.93
C -1.40 -0.08 -1.55
H 1.05 1.88 5.16
C -1.07 1.21 -2.31
H 1.51 3.67 3.50
H -3.06 0.76 -0.46
H 3.19 -2.86 -0.60
H 2.87 -0.58 0.35
H -1.94 -1.13 -3.39
H -0.67 -2.60 -2.40
O 0.82 0.94 0.02
C 2.10 -1.05 -0.26
H -1.99 1.75 -2.53
C 1.01 1.67 4.10
C 1.22 2.40 1.81

Rotational constants (GHz): 0.780, 0.341, 0.279

**CC(C)(C)c1ccccc1[Si](C)(C)C, C13H22Si**

36
C13H22Si
H 1.72 -2.03 -2.73
C 1.30 0.53 -2.03
C 1.24 -2.34 -0.06
C 0.67 -1.74 -2.74
C 0.61 -0.84 2.13
Si -0.72 1.30 1.09
H 2.33 0.19 -2.02
H -1.75 -1.12 -1.70
H 0.57 3.09 -0.07
H -3.12 1.77 1.43
H -0.69 3.06 2.78
H -2.94 0.45 0.26
C 0.61 -1.10 -0.27
H 0.82 2.16 2.86
C 1.23 -2.07 2.32
H -0.70 2.52 -1.16
C -0.46 2.72 -0.12
H 1.50 -2.95 -0.91
H -1.42 0.57 -1.31
H 0.37 -0.27 3.02
H 1.46 -2.42 3.31
C 0.27 -0.32 0.87
C -1.10 -0.27 -1.92
C -0.26 2.06 2.74
H 0.45 -1.36 -3.73
H 1.08 0.93 -3.01
H -2.70 0.14 1.98
H 1.21 1.33 -1.30
C -2.54 0.87 1.18
H -1.11 3.53 0.22
H -1.26 0.02 -2.96
H -0.65 1.50 3.59
H 0.06 -2.63 -2.58
C 0.37 -0.65 -1.71
C 1.54 -2.83 1.20
H 2.03 -3.79 1.30

Rotational constants (GHz): 0.745, 0.560, 0.386

**CC(C)(C)c1ccn(C#C/C=C/CC(C)(C)c2cnns2)n1, C17H22N4S**

44
C17H22N4S
H -5.35 -1.14 -2.71
H -7.50 -0.34 0.23
C 5.06 1.47 0.41
H 1.78 -1.96 1.07
N -2.08 0.14 -0.11
C -0.84 -0.22 0.26
C -2.48 1.38 -0.54
H -6.49 -2.57 -0.24
H -1.78 2.19 -0.61
H 7.23 -0.18 0.42
H 4.47 1.86 -1.66
C 1.60 -0.89 0.97
H 2.40 1.04 1.10
H -6.18 0.03 1.34
H 3.83 -0.41 -1.19
H 6.44 -1.57 1.20
H 6.63 -0.05 2.08
H -4.46 2.08 -1.15
N -3.12 -0.75 -0.08
C 4.75 2.23 -0.69
N 5.16 3.93 0.69
C -3.82 1.29 -0.80
H -6.06 0.45 -2.39
H -4.82 -2.72 -0.80
C -5.49 -2.15 -0.17
N 4.82 3.58 -0.50
H 4.23 -0.00 2.55
C -6.01 -0.59 -2.05
H -7.01 -1.02 -2.14
C -5.53 -0.68 -0.60
C 6.43 -0.48 1.10
C 4.80 -0.70 -0.78
H 4.81 -1.78 -0.66
C 2.59 -0.03 1.20
H 4.02 -1.53 1.70
C 3.98 -0.44 1.58
C -6.50 0.09 0.30
H -5.14 -2.24 0.86
C -4.17 -0.06 -0.49
H -6.56 1.14 0.02
C 0.28 -0.51 0.59
S 5.43 2.57 1.66
C 5.07 -0.03 0.56
H 5.58 -0.43 -1.50

Rotational constants (GHz): 0.641, 0.073, 0.069